Conformers (calculated, gas phase, atoms numbered as in the SMILES, hydrogens last, machine-learned potential, ±0.1 kcal/mol)

**CS(=O)(=O)CCCl**

conformer: shape | energy above the lowest (kcal/mol)
1: C1-S2-C5-C6 -79°; S2-C5-C6-Cl7 80° | 0.00
2: C1-S2-C5-C6 -179°; S2-C5-C6-Cl7 179° | 0.31
3: C1-S2-C5-C6 74°; S2-C5-C6-Cl7 179° | 0.70
4: C1-S2-C5-C6 -177°; S2-C5-C6-Cl7 -84° | 2.98
5: C1-S2-C5-C6 71°; S2-C5-C6-Cl7 82° | 3.83

14
CS(=O)(=O)CCCl conformer 1, 0.00 kcal/mol
C -1.12 0.50 1.38
S -0.57 -0.90 0.47
O -1.50 -1.16 -0.59
O -0.24 -1.93 1.41
C 0.98 -0.43 -0.30
C 0.85 0.43 -1.54
Cl 0.53 2.14 -1.15
H -2.04 0.17 1.87
H -1.33 1.32 0.70
H -0.38 0.77 2.12
H 1.40 -1.40 -0.57
H 1.61 0.02 0.46
H 1.77 0.41 -2.10
H 0.03 0.08 -2.16

14
CS(=O)(=O)CCCl conformer 2, 0.31 kcal/mol
C 1.60 1.41 -0.22
S 0.92 -0.17 0.22
O 1.05 -0.33 1.63
O 1.46 -1.15 -0.67
C -0.81 0.02 -0.16
C -1.53 -1.27 0.19
Cl -3.26 -1.09 -0.16
H 2.66 1.34 0.00
H 1.44 1.58 -1.28
H 1.13 2.18 0.39
H -1.19 0.85 0.44
H -0.90 0.24 -1.22
H -1.16 -2.10 -0.41
H -1.43 -1.51 1.24

14
CS(=O)(=O)CCCl conformer 3, 0.70 kcal/mol
C -0.35 0.29 1.79
S -0.94 -0.63 0.40
O -2.36 -0.47 0.34
O -0.35 -1.93 0.45
C -0.25 0.22 -1.01
C 1.23 -0.03 -1.17
Cl 1.83 0.83 -2.61
H -0.75 -0.22 2.66
H 0.73 0.27 1.81
H -0.73 1.30 1.74
H -0.81 -0.18 -1.86
H -0.49 1.28 -0.91
H 1.80 0.35 -0.32
H 1.44 -1.08 -1.30

14
CS(=O)(=O)CCCl conformer 4, 2.98 kcal/mol
C 2.00 0.25 0.68
S 0.31 0.72 0.50
O -0.29 0.72 1.80
O 0.26 1.90 -0.32
C -0.37 -0.60 -0.48
C -1.83 -0.34 -0.82
Cl -2.93 -0.85 0.48
H 2.46 1.04 1.26
H 2.47 0.18 -0.29
H 2.05 -0.69 1.23
H -0.25 -1.54 0.06
H 0.22 -0.62 -1.40
H -2.00 0.72 -1.00
H -2.11 -0.90 -1.70

**C=C[SiH2]Cc1ccc([N+](=O)[O-])cc1**

1: C1-C2-Si3-C4 116°; C2-Si3-C4-C5 57°; Si3-C4-C5-C6 -90°; C7-C8-N9-O10 -179° | 0.00
2: C1-C2-Si3-C4 109°; C2-Si3-C4-C5 -61°; Si3-C4-C5-C6 91°; C7-C8-N9-O10 -1° | 0.07
3: C1-C2-Si3-C4 -111°; C2-Si3-C4-C5 63°; Si3-C4-C5-C6 89°; C7-C8-N9-O10 1° | 0.07
4: C1-C2-Si3-C4 110°; C2-Si3-C4-C5 -58°; Si3-C4-C5-C6 -83°; C7-C8-N9-O10 -178° | 0.09
5: C1-C2-Si3-C4 1°; C2-Si3-C4-C5 -180°; Si3-C4-C5-C6 -85°; C7-C8-N9-O10 -180° | 0.61

**CS/C=C/C=N\C(N)=O**

1: C1-S2-C3-C4 0°; C3-C4-C5-N6 178°; C5-N6-C7-N8 -137°; N6-C7-N8-H16 -14° | 0.00
2: C1-S2-C3-C4 178°; C3-C4-C5-N6 177°; C5-N6-C7-N8 -131°; N6-C7-N8-H16 -168° | 2.63
3: C1-S2-C3-C4 -171°; C3-C4-C5-N6 28°; C5-N6-C7-N8 105°; N6-C7-N8-H16 14° | 5.40

17
CS/C=C/C=N\C(N)=O conformer 1, 0.00 kcal/mol
C -2.63 -0.96 1.19
S -1.92 -2.52 0.65
C -0.39 -2.02 0.04
C 0.11 -0.77 -0.02
C 1.44 -0.58 -0.57
N 2.09 0.51 -0.74
C 1.51 1.73 -0.29
N 1.67 2.71 -1.21
O 0.97 1.89 0.79
H -2.00 -0.49 1.94
H -2.75 -0.28 0.34
H -3.60 -1.19 1.61
H 0.19 -2.86 -0.33
H -0.42 0.09 0.35
H 1.95 -1.48 -0.89
H 2.32 2.57 -1.95
H 1.46 3.65 -0.92

17
CS/C=C/C=N\C(N)=O conformer 2, 2.63 kcal/mol
C 3.41 -2.05 -0.09
S 1.78 -1.92 -0.84
C 1.08 -0.69 0.16
C -0.16 -0.19 -0.02
C -0.63 0.84 0.89
N -1.74 1.48 0.86
C -2.70 1.13 -0.12
N -3.16 2.23 -0.77
O -3.09 0.00 -0.34
H 3.95 -1.11 -0.16
H 3.94 -2.82 -0.64
H 3.33 -2.36 0.95
H 1.70 -0.33 0.98
H -0.81 -0.54 -0.81
H 0.06 1.11 1.69
H -3.97 2.11 -1.35
H -2.99 3.13 -0.37

17
CS/C=C/C=N\C(N)=O conformer 3, 5.40 kcal/mol
C 2.91 0.77 -1.12
S 2.50 -0.70 -0.16
C 0.91 -0.27 0.38
C 0.23 -0.99 1.29
C -1.11 -0.67 1.78
N -2.08 -0.05 1.23
C -2.00 0.49 -0.07
N -2.68 -0.26 -0.98
O -1.44 1.53 -0.34
H 2.18 0.93 -1.91
H 2.97 1.64 -0.48
H 3.89 0.59 -1.57
H 0.49 0.63 -0.05
H 0.70 -1.83 1.76
H -1.32 -1.05 2.78
H -3.32 -0.95 -0.65
H -2.86 0.17 -1.87

**CS/C=C\C=N/C(N)=O**

1: C1-S2-C3-C4 -176°; C3-C4-C5-N6 -175°; C5-N6-C7-N8 124°; N6-C7-N8-H16 167° | 0.00
2: C1-S2-C3-C4 175°; C3-C4-C5-N6 177°; C5-N6-C7-N8 -127°; N6-C7-N8-H16 -167° | 0.00
3: C1-S2-C3-C4 165°; C3-C4-C5-N6 179°; C5-N6-C7-N8 126°; N6-C7-N8-H16 167° | 0.03

17
CS/C=C\C=N/C(N)=O conformer 1, 0.00 kcal/mol
C 2.55 -1.52 -2.55
S 1.80 -1.49 -0.91
C 0.73 -0.14 -1.10
C -0.05 0.40 -0.14
C -0.07 -0.11 1.22
N -0.82 0.26 2.19
C -1.72 1.34 1.97
N -3.00 0.98 2.24
O -1.39 2.45 1.62
H 3.23 -2.36 -2.56
H 1.79 -1.66 -3.31
H 3.10 -0.60 -2.73
H 0.71 0.28 -2.09
H -0.67 1.24 -0.38
H 0.63 -0.92 1.45
H -3.68 1.72 2.31
H -3.16 0.13 2.76

17
CS/C=C\C=N/C(N)=O conformer 2, 0.00 kcal/mol
C 3.66 1.04 -0.95
S 1.88 1.20 -1.19
C 1.33 0.06 0.01
C 0.05 -0.18 0.36
C -1.06 0.53 -0.25
N -2.31 0.36 -0.04
C -2.71 -0.58 0.95
N -3.60 -1.48 0.44
O -2.34 -0.57 2.10
H 4.12 1.71 -1.67
H 3.94 1.34 0.05
H 3.98 0.02 -1.15
H 2.13 -0.50 0.50
H -0.15 -0.91 1.13
H -0.81 1.30 -0.98
H -4.08 -2.06 1.11
H -4.04 -1.28 -0.43

17
CS/C=C\C=N/C(N)=O conformer 3, 0.03 kcal/mol
C 3.83 -0.51 0.45
S 2.16 -1.14 0.72
C 1.26 0.31 0.40
C -0.07 0.38 0.19
C -0.91 -0.79 0.10
N -2.18 -0.84 -0.08
C -2.90 0.38 -0.11
N -3.63 0.50 -1.25
O -2.89 1.21 0.77
H 4.02 0.35 1.08
H 4.51 -1.31 0.73
H 3.98 -0.26 -0.60
H 1.84 1.22 0.43
H -0.53 1.36 0.08
H -0.41 -1.76 0.17
H -4.32 1.22 -1.27
H -3.79 -0.33 -1.80